Isomers (computed, isolated molecules, 298.15 K)

C12H13ClO (±0.2 kcal/mol)

isomer: enthalpy above the lowest of these (kcal/mol)
C=C[C@@H](OC/C=C\Cl)c1ccccc1: 0.0
C=C[C@@H](OC/C=C/Cl)c1ccccc1: 0.0

C8H16FNO4S (±0.2 kcal/mol)

CCO[C@@H]1N[C@](F)(S(C)(=O)=O)CCCO1: 1.7
CCO[C@@H]1N[C@@](F)(S(C)(=O)=O)CCCO1: 0.0

C5H9N5OS (±0.5 kcal/mol)

CSCC(=O)NCn1ncnn1: 0.0
CC(C)O/N=C(\N)c1nnns1: 34.6

C7H9F (±0.4 kcal/mol)

C=CCC(=C)/C=C/F: 0.0
C=CCCC#CCF: 16.9
FC=C=CC1CCC1: 22.3
C=C/C=C(\F)C1CC1: 2.2
CC#C[C@@H]1CC[C@H]1F: 11.4
C#CC[C@@H](F)CC=C: 12.0
C=C(C)CC=C=CF: 15.6
C#C[C@@H](F)CC(=C)C: 14.2